Geometry, calculated (gas phase, Å, at the energy minimum):

**C=CC(=O)[C@@H]1C[C@@](/C=N/O)(B(O)O)CCO1, C9H14BNO5**

Rotational constants (GHz): 0.777, 0.427, 0.352

30
C=CC(=O)[C@@H]1C[C@@](/C=N/O)(B(O)O)CCO1 C9H14BNO5
O 0.8740 -1.8696 2.3265
O -2.1573 1.0848 1.6850
C -0.6705 1.4332 -0.1109
B -0.3570 -2.0843 -1.7596
H -1.2653 2.2699 -0.4993
C -0.2575 1.6472 3.6762
C 0.7995 -1.0582 0.2715
H 0.4956 1.8444 4.4245
O 0.7063 1.7266 -0.2675
H -0.7357 -2.9717 -3.4318
O -0.3318 -2.1586 -3.1193
H -1.4751 0.3972 -1.8435
H -1.8518 -0.3562 -0.2982
H 1.8370 -0.7962 0.4673
H 0.4052 2.0460 -2.2797
N 0.1133 -1.6454 1.1713
C 0.0462 1.6201 2.3769
H 2.1792 -0.3468 -1.7784
C 1.1076 1.5294 -1.6170
H 0.2235 -2.2087 2.9458
H 1.0481 1.7965 2.0183
H -1.2745 1.4713 3.9990
C -1.0689 0.1490 -0.8616
C -1.0131 1.3457 1.3734
C 1.1702 0.0345 -1.9423
H -0.8414 -2.9317 -0.0981
C 0.1764 -0.7481 -1.0648
H 0.9355 -0.1230 -2.9940
H 2.0787 2.0066 -1.7213
O -0.8964 -3.1035 -1.0481

**C=CC(=O)[C@@H]1C[C@](/C=N/O)(B(O)O)CCO1, C9H14BNO5**

Rotational constants (GHz): 0.856, 0.345, 0.322

30
C=CC(=O)[C@@H]1C[C@](/C=N/O)(B(O)O)CCO1 C9H14BNO5
H 1.1286 1.3018 0.4951
H 2.0349 0.2704 -0.5841
H 0.1194 -2.6024 2.6300
H 0.9668 -0.8455 -2.5389
H -0.4372 -2.2743 5.0128
O -0.4300 -1.5077 0.2534
C -0.2518 -1.4377 4.3559
C 1.0562 0.4078 -0.1225
H 2.1070 4.0168 -2.5982
H -1.1435 -2.4731 -1.3484
C 0.7033 -0.8053 0.7461
H 0.6058 -2.6371 -1.1204
C 0.0022 -0.7438 -2.0368
C 0.0069 0.5621 -1.2216
B -1.4545 0.8523 -0.6369
H -3.3420 0.7967 -1.0437
H -0.7716 -0.7085 -2.8016
H 1.5535 -1.5005 0.8006
C 0.3159 -0.4587 2.1841
O -2.5080 0.5547 -1.4528
O -1.7100 1.4544 0.5509
O 1.3673 3.4842 -2.8967
C -0.2347 -1.9365 -1.0909
O 0.2214 0.6908 2.5671
C 0.0535 -1.6174 3.0697
H -0.3204 -0.4377 4.7609
N 1.2856 2.4959 -1.8989
H -0.2953 1.8415 -3.0277
C 0.3234 1.6979 -2.1429
H -0.9528 1.5587 1.1364

**C=CC(=O)[C@@H]1C[C@](/C=N\O)(B(O)O)CCO1, C9H14BNO5**

Rotational constants (GHz): 0.900, 0.325, 0.302

30
C=CC(=O)[C@@H]1C[C@](/C=N\O)(B(O)O)CCO1 C9H14BNO5
H -0.6997 -2.2865 -1.1746
O -1.7883 2.6865 0.6456
H -2.7516 -1.0032 -0.6133
C 0.2322 0.5665 0.1159
H -1.1657 -0.5821 -2.5857
C -1.8341 -0.8191 -0.0519
H 4.5088 -0.5565 2.2473
H -0.2191 3.1140 -2.8333
O -0.4065 2.4800 -2.1379
C 2.6585 -1.4709 1.8745
C 2.3569 -0.5897 0.7177
O -3.3142 1.7029 -0.8274
H 1.2418 -0.9403 -1.0469
H -0.8803 2.6692 0.9485
H 0.8260 1.3741 -0.3086
C 3.8021 -1.3185 2.5461
C 1.0188 -0.7353 0.0092
B -2.0814 1.7040 -0.2520
C -1.1397 0.4556 -0.5763
H -2.1170 -0.6721 0.9934
H 0.0801 0.7635 1.1831
O 3.1308 0.2592 0.3223
H -1.3867 -2.8978 0.3348
O 0.2956 -1.8167 0.5638
H 1.9289 -2.2186 2.1424
C -0.9682 0.3500 -2.0695
H 4.0449 -1.9448 3.3914
C -0.9232 -2.0315 -0.1317
H -3.8306 2.4684 -0.5668
N -0.6192 1.2898 -2.8600